Calculated positions (Å), relaxed positions (Å), forces (meV/Å, ±9) and work on the way back, half of force times distance (meV), distorted molecules. Atoms in the order of the SMILES, hydrogens last

**CC(C)/C=C/[C@H](C=O)[C@H]1CO1**

atom x y z x0 y0 z0 Fx Fy Fz work
C1 1.098 -1.567 -2.597 1.116 -1.592 -2.504 -2029 -139 4509 193
C2 1.368 -0.830 -1.154 1.381 -0.921 -1.158 -3215 -5370 -298 224
C3 2.221 -1.796 -0.347 2.276 -1.803 -0.289 2292 872 1484 103
C4 -0.007 -0.630 -0.382 0.089 -0.633 -0.454 5243 -569 -3258 370
C5 -0.318 0.575 -0.072 -0.315 0.580 -0.075 -1857 1929 1617 0
C6 -1.608 0.835 0.636 -1.624 0.854 0.608 -311 2059 -1411 42
C7 -2.574 1.572 -0.372 -2.547 1.590 -0.350 958 849 2636 50
O8 -3.159 2.585 -0.075 -3.140 2.604 -0.085 -104 -205 -387 -1
C9 -1.465 1.559 1.933 -1.488 1.608 1.906 -2236 587 -403 46
C10 -0.353 1.377 2.812 -0.365 1.377 2.810 458 -797 -1637 -1
O11 -0.470 2.528 1.979 -0.417 2.549 1.988 1307 783 25 43
H12 0.535 -2.535 -2.296 0.598 -2.541 -2.362 808 1562 -944 52
H13 0.500 -0.885 -3.148 0.499 -0.963 -3.145 -427 118 -981 -6
H14 2.034 -1.794 -2.973 2.053 -1.797 -3.022 1649 -439 -1228 46
H15 1.884 0.022 -1.300 1.889 0.030 -1.333 1400 3093 -405 23
H16 1.837 -2.769 -0.086 1.785 -2.754 -0.077 -814 -136 -130 20
H17 2.505 -1.297 0.629 2.503 -1.321 0.661 -413 -552 -759 -5
H18 3.227 -2.038 -0.776 3.215 -2.018 -0.798 -823 435 -196 11
H19 -0.492 -1.526 -0.231 -0.542 -1.494 -0.243 -1485 -1523 594 9
H20 0.328 1.420 -0.248 0.312 1.444 -0.266 73 48 -158 1
H21 -2.129 -0.056 0.770 -2.117 -0.106 0.807 -684 -1934 469 53
H22 -2.655 1.110 -1.326 -2.650 1.113 -1.342 -181 -577 -1225 8
H23 -2.383 1.960 2.357 -2.419 1.974 2.321 -142 -402 -87 1
H24 0.342 0.636 2.485 0.398 0.661 2.530 752 -181 -59 17
H25 -0.447 1.517 3.822 -0.488 1.561 3.869 -218 485 2231 68

Sum of the work: 1367 meV. Energy above the relaxed shape: 1389 meV

**CC(=O)O[C@H](CBr)c1ccccc1**

atom x y z x0 y0 z0 Fx Fy Fz work
C1 2.285 -2.381 -1.367 2.285 -2.381 -1.367 26 21 -24 0
C2 1.936 -1.014 -0.864 1.936 -1.014 -0.864 -6 9 32 0
O3 2.193 0.027 -1.408 2.193 0.027 -1.408 0 -16 -5 0
O4 1.268 -1.096 0.310 1.268 -1.096 0.310 10 -14 -24 0
C5 0.838 0.156 0.859 0.838 0.156 0.859 -6 2 15 0
C6 0.632 -0.073 2.339 0.632 -0.073 2.339 25 30 6 0
Br7 2.302 -0.477 3.242 2.302 -0.477 3.242 -5 -1 -4 0
C8 -0.451 0.608 0.222 -0.451 0.608 0.222 -20 15 -17 0
C9 -1.511 -0.284 0.063 -1.511 -0.284 0.063 172 -425 162 0
C10 -2.710 0.146 -0.489 -2.710 0.146 -0.489 1051 -1931 889 0
C11 -2.769 1.440 -0.837 -2.862 1.473 -0.880 -5902 2071 -2699 367
C12 -1.807 2.365 -0.725 -1.807 2.365 -0.725 2232 812 609 0
C13 -0.604 1.932 -0.178 -0.604 1.932 -0.178 376 206 86 0
H14 2.772 -2.955 -0.582 2.772 -2.955 -0.582 -2 2 4 0
H15 2.932 -2.292 -2.233 2.932 -2.292 -2.233 -6 0 12 0
H16 1.370 -2.901 -1.644 1.370 -2.901 -1.644 -13 -14 -1 0
H17 1.614 0.901 0.693 1.614 0.901 0.693 -5 4 -4 0
H18 -0.031 -0.913 2.518 -0.031 -0.913 2.518 -18 -17 4 0
H19 0.235 0.822 2.806 0.235 0.822 2.806 10 -13 -7 0
H20 -1.388 -1.318 0.356 -1.388 -1.318 0.356 56 -15 29 0
H21 -3.527 -0.550 -0.614 -3.527 -0.550 -0.614 -44 190 -68 0
H22 -3.795 1.808 -1.310 -3.795 1.808 -1.310 2171 -780 1002 0
H23 -1.916 3.393 -1.041 -1.916 3.393 -1.041 -171 -119 -28 0
H24 0.225 2.619 -0.077 0.225 2.619 -0.077 72 -15 28 0

Sum of the work: 367 meV. Energy above the relaxed shape: 384 meV